Reaction enthalpies from bond strengths (calculated, isolated molecules, 298.15 K, bond dissociation enthalpies in kJ/mol, ±3 kJ/mol)

COC(=O)C1CC(CN)OC1=O + S -> COC(=O)S + NCC1CCC(=O)O1: ΔH 12.7 kJ/mol
  broken: C-C in COC(=O)C1CC(CN)OC1=O 359.9, S-H in S 380.5
  formed: C-S in COC(=O)S 331.8, C-H in NCC1CCC(=O)O1 395.9

COC(=O)C1CC(Cc2ccccc2)C(=O)O1 + OO -> COC(=O)O + O=C1OC(O)CC1Cc1ccccc1: ΔH -308.6 kJ/mol
  broken: C-C in COC(=O)C1CC(Cc2ccccc2)C(=O)O1 373.6, O-O in OO 209.5
  formed: C-O in COC(=O)O 468.3, C-O in O=C1OC(O)CC1Cc1ccccc1 423.4